Computed electron affinities of radicals (gas phase, 298.15 K, from a machine-learned potential, ±2 kJ/mol):

radical: anion, electron affinity (kJ/mol)
- [CH2]S(=O)C(=O)C=CC=C: C=CC=CC(=O)S([CH2-])=O, 211